## Electron affinities of radicals, computed (gas phase, 298.15 K, ±0.6 kcal/mol)

{"radical": "[NH]c1ccc(-c2cccc(OP(=O)(O)O)c2)cc1", "anion": "[NH-]c1ccc(-c2cccc(OP(=O)(O)O)c2)cc1", "electron_affinity_kcal_per_mol": 48.4}
{"radical": "[NH]c1cccc(OP(=O)(O)O)c1", "anion": "[NH-]c1cccc(OP(=O)(O)O)c1", "electron_affinity_kcal_per_mol": 51.9}
{"radical": "[CH2]S(=O)c1cccc(OP(=O)(O)O)c1", "anion": "[CH2-]S(=O)c1cccc(OP(=O)(O)O)c1", "electron_affinity_kcal_per_mol": 52.5}
{"radical": "N#C[CH]c1cccc(OP(=O)(O)O)c1", "anion": "N#C[CH-]c1cccc(OP(=O)(O)O)c1", "electron_affinity_kcal_per_mol": 55.7}
{"radical": "[NH]C(=O)c1cccc(OP(=O)(O)O)c1", "anion": "[NH-]C(=O)c1cccc(OP(=O)(O)O)c1", "electron_affinity_kcal_per_mol": 77.8}
{"radical": "Nc1cccc(OP([O])(=O)O)c1", "anion": "Nc1cccc(OP(=O)([O-])O)c1", "electron_affinity_kcal_per_mol": 106.2}
{"radical": "Nc1ccc(-c2cccc(OP([O])(=O)O)c2)cc1", "anion": "Nc1ccc(-c2cccc(OP(=O)([O-])O)c2)cc1", "electron_affinity_kcal_per_mol": 106.7}
{"radical": "NCc1cccc(OP([O])(=O)O)c1", "anion": "NCc1cccc(OP(=O)([O-])O)c1", "electron_affinity_kcal_per_mol": 107.7}
{"radical": "COc1cccc(OP([O])(=O)O)c1", "anion": "COc1cccc(OP(=O)([O-])O)c1", "electron_affinity_kcal_per_mol": 107.9}
{"radical": "[O]P(=O)(O)Oc1cccc(-c2ccccc2)c1", "anion": "O=P([O-])(O)Oc1cccc(-c2ccccc2)c1", "electron_affinity_kcal_per_mol": 108.2}
{"radical": "CP(C)c1cccc(OP([O])(=O)O)c1", "anion": "CP(C)c1cccc(OP(=O)([O-])O)c1", "electron_affinity_kcal_per_mol": 108.8}
{"radical": "[O]P(=O)(O)Oc1cccc(-c2cccs2)c1", "anion": "O=P([O-])(O)Oc1cccc(-c2cccs2)c1", "electron_affinity_kcal_per_mol": 109.4}
{"radical": "N#CCc1cccc(OP([O])(=O)O)c1", "anion": "N#CCc1cccc(OP(=O)([O-])O)c1", "electron_affinity_kcal_per_mol": 112.7}
{"radical": "[O]P(=O)(O)Oc1cccc(C=O)c1", "anion": "O=Cc1cccc(OP(=O)([O-])O)c1", "electron_affinity_kcal_per_mol": 112.9}
{"radical": "[O]P(=O)(O)Oc1cccc(C(F)(F)F)c1", "anion": "O=P([O-])(O)Oc1cccc(C(F)(F)F)c1", "electron_affinity_kcal_per_mol": 113.2}
{"radical": "NC(=O)c1cccc(OP([O])(=O)O)c1", "anion": "NC(=O)c1cccc(OP(=O)([O-])O)c1", "electron_affinity_kcal_per_mol": 114.0}
{"radical": "CS(=O)c1cccc(OP([O])(=O)O)c1", "anion": "CS(=O)c1cccc(OP(=O)([O-])O)c1", "electron_affinity_kcal_per_mol": 114.7}